**Bonds broken and formed, calculated (isolated molecules, 298.15 K, bond dissociation enthalpies in kcal/mol, ±0.6 kcal/mol)**

Cc1ccc(CCN=[N+]=[N-])cc1 + C (methane) → Cc1ccc(C)cc1 + CCN=[N+]=[N-]: ΔH 3.5 kcal/mol
  broken: C-C in Cc1ccc(CCN=[N+]=[N-])cc1 104.7, C-H in C (methane) 104.7
  formed: C-C in Cc1ccc(C)cc1 103.2, C-H in CCN=[N+]=[N-] 102.7

O=C(C=CC(O)S)C(F)(F)F + C (methane) → CC=CC(O)S + O=CC(F)(F)F: ΔH 11.3 kcal/mol
  broken: C-C in O=C(C=CC(O)S)C(F)(F)F 101.6, C-H in C (methane) 104.7
  formed: C-C in CC=CC(O)S 102.6, C-H in O=CC(F)(F)F 92.4